Calculated heats of reaction (gas phase, 298.15 K, machine-learned potential, ±2 kJ/mol)

reaction: type | reaction enthalpy (kJ/mol)
CNC(=O)CCN + C → CCCN + CNC=O: exchange of groups with methane | 46.1
CNC(=O)CCN + ClCl → NCCC(=O)NCCl + Cl: chlorination of a saturated carbon | -127.5
CNC(=O)CCN + O → CN + NCCC(=O)O: hydrolysis of the C(=O)-N bond | 29.3
CNC(=O)CCN + C → CCC(=O)NC + CN: exchange of groups with methane | 29.8
CNC(=O)CCO + C → CCCO + CNC=O: exchange of groups with methane | 48.6
CNC(=O)CCO + C → CCC(=O)NC + CO: exchange of groups with methane | 36.7
CNC(=O)CCO → CNC(=O)CC=O + [H][H]: loss of hydrogen from the alcohol | 80.9
CNC(=O)CCO + O → CN + O=C(O)CCO: hydrolysis of the C(=O)-N bond | 29.2
CNC(=O)CCOC + ClCl → CNC(=O)CCOCCl + Cl: chlorination of a saturated carbon | -132.8
CNC(=O)CCOC + C → CCC(=O)NC + COC: exchange of groups with methane | 30.6
CNC(=O)CCOC + ClCl → COCCC(=O)NCCl + Cl: chlorination of a saturated carbon | -127.9
CNC(=O)CCOC + C → CCCOC + CNC=O: exchange of groups with methane | 41.8
CNC(=O)CN + O → CN + NCC(=O)O: hydrolysis of the C(=O)-N bond | 32.4
CNC(=O)CN + ClCl → NCC(=O)NCCl + Cl: chlorination of a saturated carbon | -125.8
CNC(=O)CN + ClCl → CNC(=O)C(N)Cl + Cl: chlorination of a saturated carbon | -132.5
CNC(=O)CN + C → CCN + CNC=O: exchange of groups with methane | 43.2
CNC(=O)COC + ClCl → CNC(=O)COCCl + Cl: chlorination of a saturated carbon | -130.7
CNC(=O)COC + O → CN + COCC(=O)O: hydrolysis of the C(=O)-N bond | 41.5
CNC(=O)COC + C → CNC(C)=O + COC: exchange of groups with methane | 24.1
CNC(=O)COC + ClCl → CNC(=O)C(Cl)OC + Cl: chlorination of a saturated carbon | -126.8
CNC(=O)COC(C)=O + ClCl → CNC(=O)COC(=O)CCl + Cl: chlorination of a saturated carbon | -97.5
CNC(=O)COC(C)=O + C → CNC(C)=O + COC(C)=O: exchange of groups with methane | 14.6
CNC(=O)COC(C)=O + ClCl → CNC(=O)C(Cl)OC(C)=O + Cl: chlorination of a saturated carbon | -112.3
CNC(=O)COC(C)=O + C → CCOC(C)=O + CNC=O: exchange of groups with methane | 27.6
CNC(=O)CON=O + C → CNC(C)=O + CON=O: exchange of groups with methane | 19.1
CNC(=O)CON=O + O → CN + O=NOCC(=O)O: hydrolysis of the C(=O)-N bond | 40.3
CNC(=O)CON=O + O → CNC(=O)CO + O=NO: hydrolysis of the nitrite | 15.3
CNC(=O)CON=O + C → CCON=O + CNC=O: exchange of groups with methane | 30.1
CNC(=O)COOC + ClCl → COOCC(=O)NCCl + Cl: chlorination of a saturated carbon | -123.3
CNC(=O)COOC + C → CNC(C)=O + COOC: exchange of groups with methane | 23.8
CNC(=O)COOC + C → CCOOC + CNC=O: exchange of groups with methane | 36.3
CNC(=O)COOC + [H][H] → CNC(=O)CO + CO: reduction of the peroxide with hydrogen | -284.5